Calculated positions (Å), relaxed molecules. Atoms in no particular order

{"atoms": ["H", "C", "S", "C", "Br", "C", "H", "H", "C", "H", "H", "S"],
 "positions": [[-0.654, 0.888, 0.576], [1.109, 2.04, 0.507], [0.213, -2.166, 0.169], [0.416, 0.784, 0.741], [-2.707, -1.049, -0.255], [-1.274, -2.245, -0.821], [0.595, 0.417, 1.748], [2.227, 3.966, 0.088], [1.707, 3.06, 0.278], [-1.06, -1.993, -1.852], [-1.664, -3.255, -0.735], [1.088, -0.445, -0.444]]}

SMILES: C#CCSSCBr

{"atoms": ["H", "H", "H", "H", "C", "H", "H", "C", "H", "C", "C", "C", "O", "H", "O", "H", "H", "H", "Si", "C", "S", "H", "H", "H"],
 "positions": [[-1.757, -0.927, 2.009], [-0.673, -2.206, 2.56], [0.677, 5.265, -0.093], [-0.312, 3.929, 0.574], [0.314, 0.735, -0.58], [2.135, -1.647, 0.407], [1.528, -3.285, 0.619], [0.124, 4.358, -0.325], [1.115, 0.672, 0.151], [-0.743, -1.319, 1.928], [1.41, -2.372, 0.033], [-1.558, -2.899, -0.584], [-0.472, -0.344, -0.759], [-0.598, 2.001, -2.033], [2.167, 2.767, 0.148], [-2.559, -2.468, -0.568], [1.667, -2.601, -1.001], [-0.64, 4.564, -1.074], [-0.33, -1.733, 0.164], [0.151, 1.867, -1.265], [1.304, 3.175, -0.988], [-0.059, -0.572, 2.331], [-1.588, -3.84, -0.034], [-1.302, -3.121, -1.619]]}

SMILES: C[S@@](=O)/C=C/O[Si](C)(C)C